# Electron affinities of radicals, calculated (gas phase, 298.15 K, from a machine-learned potential, ±2 kJ/mol)

| radical | anion | electron affinity (kJ/mol) |
| --- | --- | --- |
| [CH2]C(=O)NC(CC(=C)C)OC(C)=O | C=C(C)CC(NC([CH2-])=O)OC(C)=O | 174.0 |
| [CH2]C(=O)OC(C)CC(=C)C | C=C(C)CC(C)OC([CH2-])=O | 179.7 |
| [CH2]C(=O)OC(CC(=C)C)c1ccco1 | C=C(C)CC(OC([CH2-])=O)c1ccco1 | 191.4 |
| [CH2]C(=O)OC(C=C)CC(=O)OC | C=CC(CC(=O)OC)OC([CH2-])=O | 192.9 |
| [CH2]C(=O)OC(C=C)Cc1cccs1 | C=CC(Cc1cccs1)OC([CH2-])=O | 195.9 |
| [CH2]C(=O)OC(CC(=C)C)C1CO1 | C=C(C)CC(OC([CH2-])=O)C1CO1 | 198.6 |
| [CH2]C(=O)OC(C=C)CC(C)=O | C=CC(CC(C)=O)OC([CH2-])=O | 212.6 |
| [CH2]C(=O)CC(C=C)OC(C)=O | C=CC(CC([CH2-])=O)OC(C)=O | 213.0 |
| [CH2]C(=O)OC(CC(=C)C)NC(C)=O | C=C(C)CC(NC(C)=O)OC([CH2-])=O | 215.6 |
| C=CC([CH]C(=O)OC)OC(C)=O | C=CC([CH-]C(=O)OC)OC(C)=O | 215.9 |
| C=CC([CH]C(C)=O)OC(C)=O | C=CC([CH-]C(C)=O)OC(C)=O | 217.6 |
| [CH2]C(=O)OC(C[N+](=O)[O-])C(=C)C | C=C(C)C(C[N+](=O)[O-])OC([CH2-])=O | 224.4 |
| C=C(C)CC([N]C(C)=O)OC(C)=O | C=C(C)CC([N-]C(C)=O)OC(C)=O | 305.4 |